**Enthalpies of homolysis (computed, isolated molecules, 298.15 K, ±1.9 kJ/mol)**

O=C1CC(F)C(=O)O1

bond: radicals formed | enthalpy of homolysis (kJ/mol)
- C-F: O=C1[CH]CC(=O)O1 + [F] | 422.3
- C-H: O=C1[CH]C(F)C(=O)O1 + [H] | 407.9
- C-H: O=C1C[C](F)C(=O)O1 + [H] | 385.6

O=C1CC(O)C(=O)O1

- O-H: [O]C1CC(=O)OC1=O + [H] | 459.2
- C-H: O=C1[CH]C(O)C(=O)O1 + [H] | 407.8
- C-O: O=C1[CH]CC(=O)O1 + [OH] | 366.8
- C-H: O=C1C[C](O)C(=O)O1 + [H] | 348.8